Isomers, computed (isolated molecules, 298.15 K, ±0.018 eV):

C9H12BClN6O3S:

| isomer | ΔH relative to the lowest isomer listed (eV) |
| --- | --- |
| N[C@@H](Cl)[C@@](Cc1ccns1)(B(O)O)n1nnc(CC=O)n1 | 0.020 |
| N[C@@H](Cl)[C@](Cc1ccns1)(B(O)O)n1nnc(CC=O)n1 | 0.000 |

C10H20OSi:

| isomer | ΔH relative to the lowest isomer listed (eV) |
| --- | --- |
| C[Si](C)(C)[C@@H]1CO[C@H]2CC[C@H]2C1 | 0.895 |
| C[Si](C)(C)/C=C/OCC1CCC1 | 1.451 |
| C=C[C@@H]1CCO[C@H]([Si](C)(C)C)C1 | 0.777 |
| C=C[C@@H](O)C[C@@H](C=C)[Si](C)(C)C | 1.129 |
| C=C(C)[C@@H](CC=O)C[Si](C)(C)C | 0.570 |
| C[Si](C)(C)[C@@H]1CC[C@@H]2CCO[C@@H]21 | 0.000 |
| C[Si](C)(C)/C=C/[C@@H]1C[C@@H]1CCO | 1.328 |